# Isomers of C3H3FN2OS, calculated (gas phase, 298.15 K, ±0.016 eV)

isomer: enthalpy above the lowest of these (eV)
COc1nnc(F)s1: 1.171
OCc1nsnc1F: 0.253
OCc1nc(F)ns1: 0.000